Computed isomers (gas phase, 298.15 K)

**C12H14O3 (±0.2 kcal/mol)**

isomer: relative enthalpy (kcal/mol)
O=C(/C=C/[C@@H](O)C1CCC1)c1ccco1: 0.0
O=C(/C=C\[C@@H](O)C1CCC1)c1ccco1: 1.1

**C17H30NP (±0.3 kcal/mol)**

C=C[C@@H]1C[C@@H]2CCC[C@H]2[C@@H]2CC[C@H](P(C)C)CN[C@@H]21: 0.0
C=C[C@@H]1C[C@@H]2CCC[C@H]2[C@H]2CC[C@@H](P(C)C)CN[C@H]21: 0.9
C=C[C@@H]1C[C@@H]2CCC[C@@H]2[C@H]2CC[C@H](P(C)C)CN[C@H]21: 1.8
C=C[C@@H]1C[C@@H]2CCC[C@@H]2[C@H]2CC[C@H](P(C)C)CN[C@@H]21: 2.8

**C15H20O (±0.7 kcal/mol)**

C=C[C@@H](CC)C[C@H](C=C)Oc1ccccc1: 0.0
C=C[C@@H](C)C[C@H](C=C)c1ccc(OC)cc1: 0.7
C=C[C@@H](COC)C[C@H](C=C)c1ccccc1: 5.2

**C5H8F3NO2S (±0.5 kcal/mol)**

CSCNC(=O)COC(F)(F)F: 0.0
C[S@@](=O)CC(=O)NCC(F)(F)F: 7.1

**C4H8FNOS (±0.18 kcal/mol)**

C[S@@](=O)[C@H]1C[N@]1CF: 0.0
C[S@@](=O)[C@@H]1C[N@@]1CF: 0.2
C[S@@](=O)[C@@H]1C[N@]1CF: 3.5
C[S@@](=O)[C@H]1C[N@@]1CF: 3.5

**C8H14F2O3S (±0.2 kcal/mol)**

CO[C@@H]1CCC[C@H]1C(F)(F)S(C)(=O)=O: 0.0
CO[C@@H]1CCC[C@@H]1C(F)(F)S(C)(=O)=O: 2.2